Conformers, calculated (isolated molecules, atoms numbered as in the SMILES, hydrogens last, ±0.4 kJ/mol)

C=C[C@H](N/C=C\c1ccccc1)OC(C)=O

conformer: shape | ΔE (kJ/mol)
1: C1-C2-C3-N4 -22°; C2-C3-N4-C5 -65°; C3-N4-C5-C6 -152°; C5-C6-C7-C8 -140°; C2-C3-O13-C14 -167° | 0.00
2: C1-C2-C3-N4 123°; C2-C3-N4-C5 169°; C3-N4-C5-C6 154°; C5-C6-C7-C8 -146°; C2-C3-O13-C14 -142° | 1.23
3: C1-C2-C3-N4 122°; C2-C3-N4-C5 170°; C3-N4-C5-C6 153°; C5-C6-C7-C8 -145°; C2-C3-O13-C14 -141° | 1.29
4: C1-C2-C3-N4 124°; C2-C3-N4-C5 169°; C3-N4-C5-C6 150°; C5-C6-C7-C8 -44°; C2-C3-O13-C14 -143° | 4.20
5: C1-C2-C3-N4 -124°; C2-C3-N4-C5 173°; C3-N4-C5-C6 154°; C5-C6-C7-C8 -143°; C2-C3-O13-C14 -141° | 4.44

CC(=O)COC(=O)OCc1ccc(C)cc1

1: C1-C2-C4-O5 3°; C2-C4-O5-C6 77°; C4-O5-C6-O7 4°; O5-C6-O8-C9 169°; C6-O8-C9-C10 -74° | 0.00
2: C1-C2-C4-O5 -5°; C2-C4-O5-C6 -80°; C4-O5-C6-O7 2°; O5-C6-O8-C9 176°; C6-O8-C9-C10 -84° | 2.88
3: C1-C2-C4-O5 -176°; C2-C4-O5-C6 72°; C4-O5-C6-O7 8°; O5-C6-O8-C9 -177°; C6-O8-C9-C10 84° | 3.34
4: C1-C2-C4-O5 175°; C2-C4-O5-C6 -70°; C4-O5-C6-O7 -8°; O5-C6-O8-C9 -178°; C6-O8-C9-C10 -179° | 6.41
5: C1-C2-C4-O5 174°; C2-C4-O5-C6 -72°; C4-O5-C6-O7 -7°; O5-C6-O8-C9 180°; C6-O8-C9-C10 -179° | 6.56

O=C(Cc1ccco1)OO

1: O1-C2-C3-C4 -39°; C2-C3-C4-C5 111°; O1-C2-O9-O10 -1°; C2-O9-O10-H16 2°; hydrogen bond O10-H···O1 1.85 Å | 0.00
2: O1-C2-C3-C4 72°; C2-C3-C4-C5 -105°; O1-C2-O9-O10 -1°; C2-O9-O10-H16 0°; hydrogen bond O10-H···O1 1.85 Å | 0.80
3: O1-C2-C3-C4 -116°; C2-C3-C4-C5 -115°; O1-C2-O9-O10 1°; C2-O9-O10-H16 0°; hydrogen bond O10-H···O1 1.84 Å | 2.33

16
O=C(Cc1ccco1)OO conformer 1, 0.00 kJ/mol
O 1.5252 -0.2132 1.5685
C 1.5902 -0.6971 0.4682
C 0.9423 -0.1817 -0.7931
C -0.4203 0.3445 -0.5420
C -0.9594 1.5870 -0.5678
C -2.3392 1.4310 -0.2135
C -2.5224 0.1073 0.0006
O -1.3619 -0.5756 -0.1968
O 2.3106 -1.8020 0.2039
O 2.9802 -2.2586 1.3904
H 0.9335 -0.9754 -1.5386
H 1.5717 0.6245 -1.1687
H -0.4392 2.4986 -0.8022
H -3.0864 2.1993 -0.1308
H -3.3718 -0.4855 0.2832
H 2.6469 -1.6029 2.0386

16
O=C(Cc1ccco1)OO conformer 2, 0.80 kJ/mol
O 1.3651 0.3598 2.0192
C 1.1284 -0.5943 1.3222
C -0.2263 -1.0262 0.8194
C -0.7269 -0.1015 -0.2311
C -1.6654 0.8760 -0.2411
C -1.6554 1.4250 -1.5647
C -0.7093 0.7384 -2.2471
O -0.1293 -0.1998 -1.4503
O 2.0881 -1.4240 0.8802
O 3.3774 -0.9910 1.3443
H -0.9053 -0.9993 1.6686
H -0.1662 -2.0439 0.4383
H -2.2798 1.1725 0.5902
H -2.2679 2.2197 -1.9499
H -0.3440 0.7858 -3.2558
H 3.1170 -0.1974 1.8577

16
O=C(Cc1ccco1)OO conformer 3, 2.33 kJ/mol
O -2.7912 0.7535 0.1026
C -1.9011 -0.0532 0.1952
C -0.7483 -0.0162 1.1683
C 0.5665 0.1268 0.4915
C 1.6506 -0.6792 0.3857
C 2.5997 0.0317 -0.4186
C 2.0120 1.2084 -0.7379
O 0.7681 1.2874 -0.1906
O -1.8277 -1.1415 -0.5907
O -2.9240 -1.1632 -1.5196
H -0.7447 -0.9429 1.7396
H -0.9376 0.8161 1.8428
H 1.7577 -1.6573 0.8197
H 3.5809 -0.2915 -0.7154
H 2.3244 2.0595 -1.3131
H -3.3851 -0.3384 -1.2595

NCn1cc(C(F)(F)F)nn1

1: H12-N1-C2-N3 61°; N1-C2-N3-C4 -98°; C4-C5-C6-F7 -121° | 0.00
2: H12-N1-C2-N3 81°; N1-C2-N3-C4 45°; C4-C5-C6-F7 122° | 5.25

16
NCn1cc(C(F)(F)F)nn1 conformer 1, 0.00 kJ/mol
N -2.9088 -0.2613 -0.4064
C -1.8898 0.6362 -0.8544
N -0.5138 0.2025 -0.5844
C 0.3160 0.5515 0.4177
C 1.4166 -0.2399 0.2186
C 2.6740 -0.2971 1.0104
F 3.7482 -0.0265 0.2701
F 2.6285 0.6028 2.0037
F 2.8655 -1.4954 1.5635
N 1.2136 -1.0234 -0.8693
N 0.0366 -0.7513 -1.3517
H -2.8786 -0.3980 0.5937
H -2.8169 -1.1623 -0.8541
H -2.0081 1.6055 -0.3774
H -1.9614 0.7574 -1.9309
H 0.0783 1.2993 1.1509

16
NCn1cc(C(F)(F)F)nn1 conformer 2, 5.25 kJ/mol
N -0.7760 -2.5474 0.2452
C 0.4826 -1.9595 0.6295
N 0.5389 -0.5852 0.1518
C -0.4050 0.3722 0.2185
C 0.2070 1.4621 -0.3417
C -0.3462 2.8246 -0.5618
F 0.3760 3.7649 0.0480
F -0.3972 3.1437 -1.8560
F -1.5946 2.8965 -0.0795
N 1.4673 1.1296 -0.7182
N 1.6649 -0.1187 -0.4146
H -0.7603 -2.8638 -0.7141
H -1.0010 -3.3335 0.8356
H 0.5503 -1.9577 1.7156
H 1.3782 -2.4282 0.2222
H -1.3850 0.2004 0.6195

CC#C[C@H]1C(=O)NC(=O)[C@H]1O

conformer: shape; ΔE (kJ/mol)
1: C8-C10-O11-H18 73°; 0.00
2: C8-C10-O11-H18 -23°; 0.72
3: C8-C10-O11-H18 152°; 2.64

18
CC#C[C@H]1C(=O)NC(=O)[C@H]1O conformer 1, 0.00 kJ/mol
C -2.7160 1.6236 -0.9147
C -1.7257 0.7645 -0.2735
C -0.9391 0.0228 0.2622
C 0.0797 -0.8221 0.8783
C 0.4744 -1.9226 -0.1134
O -0.1126 -2.9440 -0.3444
N 1.6398 -1.5019 -0.7276
C 2.1625 -0.3172 -0.2242
O 3.0591 0.3146 -0.7098
C 1.3945 -0.0305 1.0727
O 1.2682 1.3135 1.3921
H -3.6305 1.6525 -0.3260
H -2.3401 2.6398 -1.0136
H -2.9574 1.2497 -1.9073
H -0.2913 -1.2683 1.7981
H 2.0399 -1.9853 -1.5159
H 1.9705 -0.4920 1.8763
H 0.6239 1.7029 0.7908

18
CC#C[C@H]1C(=O)NC(=O)[C@H]1O conformer 2, 0.72 kJ/mol
C -2.7485 1.1611 -1.5770
C -1.8045 0.5035 -0.6806
C -1.0323 -0.0332 0.0723
C -0.0732 -0.7038 0.9429
C 0.5959 -1.8316 0.1412
O 0.1599 -2.9203 -0.1050
N 1.8232 -1.3405 -0.2942
C 2.1233 -0.0922 0.2029
O 3.0091 0.6431 -0.1515
C 1.1243 0.1917 1.3129
O 0.8384 1.5472 1.4365
H -2.4497 2.1918 -1.7566
H -3.7468 1.1642 -1.1444
H -2.7921 0.6442 -2.5335
H -0.5710 -1.1258 1.8130
H 2.3905 -1.8230 -0.9727
H 1.5683 -0.2019 2.2357
H 1.5852 2.0254 1.0579

18
CC#C[C@H]1C(=O)NC(=O)[C@H]1O conformer 3, 2.64 kJ/mol
C -2.2739 2.3160 1.3926
C -1.5347 1.1899 0.8310
C -0.9583 0.2534 0.3355
C -0.1930 -0.8406 -0.2357
C 0.1279 -0.6681 -1.7256
O -0.5798 -0.2230 -2.5856
N 1.3936 -1.1955 -1.9089
C 2.0547 -1.5410 -0.7416
O 3.1201 -2.0895 -0.6749
C 1.1870 -1.0493 0.4178
O 1.7733 0.1599 0.8362
H -3.1442 1.9661 1.9436
H -1.6467 2.8902 2.0711
H -2.6119 2.9766 0.5972
H -0.7614 -1.7722 -0.1650
H 1.8105 -1.2939 -2.8206
H 1.1650 -1.7847 1.2224
H 1.0720 0.7057 1.2106

CC#Cc1cccc(CO)c1

conformer: shape | ΔE (kJ/mol)
1: C7-C8-C9-O10 -48°; C8-C9-O10-H20 -54° | 0.00
2: C7-C8-C9-O10 -10°; C8-C9-O10-H20 176° | 4.00
3: C7-C8-C9-O10 -26°; C8-C9-O10-H20 173° | 4.17